# Proton affinities (calculated, isolated molecules, 298.15 K, ±0.4 kcal/mol)

## COCCC(=O)N(C)C

ion formed: atom | proton affinity (kcal/mol)
COCCC(=[OH+])N(C)C: O | 229.3

## CP(C)CC=S

C[PH+](C)CC=S: P | 224.7
CP(C)CC=[SH+]: S | 205.3

## CP(C)CN=C=N

C[PH+](C)CN=C=N: P | 224.5
CP(C)CN=C=[NH2+]: N | 212.4
CP(C)C[NH+]=C=N: N | 205.9